Distorted molecules: calculated positions (Å) and forces (eV/Å, ±0.009); atoms in the order of the SMILES, hydrogens last

# C=CC(C=C)O/C=C\N(C)C

Energy above the relaxed shape: 6.663 eV

C1: at (2.214, 1.514, -2.248); force (-0.159, -5.694, 3.959)
C2: at (2.160, 1.037, -0.974); force (-3.042, -3.827, -3.760)
C3: at (1.708, -0.507, -0.822); force (2.495, 1.453, 3.025)
C4: at (2.757, -1.067, 0.054); force (0.598, -1.546, 2.638)
C5: at (2.526, -1.610, 1.292); force (0.093, -1.678, 1.022)
O6: at (0.465, -0.885, -0.238); force (2.511, 0.969, 0.597)
C7: at (-0.446, -0.566, -1.113); force (-11.107, 2.700, 16.911)
C8: at (-1.902, -0.203, -0.572); force (7.035, -1.897, -6.374)
N9: at (-2.338, -0.092, 0.660); force (-1.241, 1.465, 2.831)
C10: at (-3.569, 0.733, 0.802); force (3.176, 0.317, -10.467)
C11: at (-1.361, 0.240, 1.716); force (-6.416, -9.851, 2.534)
H12: at (2.376, 2.450, -2.328); force (0.973, 6.379, -1.471)
H13: at (2.283, 0.772, -2.978); force (0.107, -0.432, -1.521)
H14: at (1.767, 1.509, -0.173); force (-0.109, 2.264, 2.657)
H15: at (1.750, -1.035, -1.694); force (0.331, -0.883, -2.920)
H16: at (3.798, -1.043, -0.281); force (-0.440, 0.027, -0.134)
H17: at (3.407, -2.222, 1.879); force (-2.246, 2.000, -1.517)
H18: at (1.445, -1.725, 1.786); force (2.634, 0.392, -1.375)
H19: at (-0.351, -0.603, -1.967); force (1.965, -0.785, -15.174)
H20: at (-2.521, -0.191, -1.482); force (-0.414, 0.270, 1.004)
H21: at (-3.970, 0.623, 1.630); force (-3.569, -0.914, 7.732)
H22: at (-4.261, 0.370, -0.049); force (0.747, 0.374, 1.545)
H23: at (-3.396, 1.790, 0.490); force (0.124, -0.438, 0.714)
H24: at (-0.945, 1.045, 1.654); force (4.559, 9.279, -1.223)
H25: at (-0.636, -0.563, 1.789); force (-0.005, 0.039, 0.067)
H26: at (-2.019, 0.230, 2.673); force (1.399, 0.016, -1.300)

# O=C(Br)CCC(=O)[N+](=O)[O-]

Energy above the relaxed shape: 1.524 eV

O1: at (0.772, 1.819, -1.112); force (0.117, -0.098, -0.628)
C2: at (1.621, 1.118, -0.638); force (-3.112, 1.163, 0.545)
Br3: at (3.281, 1.831, -0.313); force (1.804, 0.225, 0.229)
C4: at (1.284, -0.222, -0.073); force (4.731, 1.195, 0.073)
C5: at (-0.029, -0.671, -0.306); force (-3.455, -3.109, 1.699)
C6: at (-0.995, -0.008, 0.661); force (0.983, 5.252, 3.430)
O7: at (-0.703, 0.868, 1.605); force (-1.923, -5.519, -5.462)
N8: at (-2.512, -0.293, 0.302); force (-1.176, 0.786, 2.912)
O9: at (-2.717, -1.238, -0.453); force (0.096, 0.911, 0.222)
O10: at (-3.372, 0.345, 0.996); force (2.191, -1.566, -2.213)
H11: at (1.610, -0.204, 0.969); force (-0.225, -0.128, -0.038)
H12: at (2.046, -0.773, -0.600); force (0.165, -1.209, -0.006)
H13: at (-0.087, -1.801, -0.046); force (0.017, 1.606, -0.288)
H14: at (-0.398, -0.665, -1.313); force (-0.210, 0.491, -0.474)